Conformers (computed, gas phase, atoms numbered as in the SMILES, hydrogens last, from a machine-learned potential, ±0.1 kcal/mol)

**NC[C@H]1C[C@@H]1/C=C\[N+](=O)[O-]**

conformer: shape | relative energy (kcal/mol)
1: H11-N1-C2-C3 63°; N1-C2-C3-C4 -149°; C4-C5-C6-C7 168°; C6-C7-N8-O9 -166° | 0.00
2: H11-N1-C2-C3 55°; N1-C2-C3-C4 -145°; C4-C5-C6-C7 163°; C6-C7-N8-O9 12° | 0.39
3: H11-N1-C2-C3 177°; N1-C2-C3-C4 87°; C4-C5-C6-C7 149°; C6-C7-N8-O9 2° | 0.65
4: H11-N1-C2-C3 -54°; N1-C2-C3-C4 83°; C4-C5-C6-C7 149°; C6-C7-N8-O9 3° | 0.84

**C[Si](C)(C)C[C@](N)(C#N)CC#N**

1: C1-Si2-C5-C6 79°; Si2-C5-C6-N7 -172°; C5-C6-N7-H24 -174°; C5-C6-C10-C11 -173° | 0.00
2: C1-Si2-C5-C6 75°; Si2-C5-C6-N7 -48°; C5-C6-N7-H24 -53°; C5-C6-C10-C11 53° | 0.08
3: C1-Si2-C5-C6 174°; Si2-C5-C6-N7 177°; C5-C6-N7-H24 58°; C5-C6-C10-C11 -59° | 0.68
4: C1-Si2-C5-C6 -79°; Si2-C5-C6-N7 47°; C5-C6-N7-H24 58°; C5-C6-C10-C11 -175° | 0.69
5: C1-Si2-C5-C6 -77°; Si2-C5-C6-N7 57°; C5-C6-N7-H24 -175°; C5-C6-C10-C11 57° | 0.69

**OCc1cc(C2CC2)no1**

1: H11-O1-C2-C3 58°; O1-C2-C3-C4 116°; C4-C5-C6-C7 177° | 0.00
2: H11-O1-C2-C3 -66°; O1-C2-C3-C4 -15°; C4-C5-C6-C7 160° | 0.27
3: H11-O1-C2-C3 179°; O1-C2-C3-C4 -2°; C4-C5-C6-C7 -35° | 0.44
4: H11-O1-C2-C3 59°; O1-C2-C3-C4 64°; C4-C5-C6-C7 -36° | 0.50
5: H11-O1-C2-C3 180°; O1-C2-C3-C4 1°; C4-C5-C6-C7 161° | 0.83

**Nc1cc(CO)[nH]n1**

1: H9-N1-C2-C3 -45°; C3-C4-C5-O6 -141°; C4-C5-O6-H14 61° | 0.00
2: H9-N1-C2-C3 168°; C3-C4-C5-O6 160°; C4-C5-O6-H14 167° | 0.79
3: H9-N1-C2-C3 -40°; C3-C4-C5-O6 -41°; C4-C5-O6-H14 -48° | 1.39